Conformers (calculated, gas phase, atoms numbered as in the SMILES, hydrogens last, machine-learned potential, ±0.4 kJ/mol)

**Cc1cc(CN[C@H]2CCCCCS2)c2cncc(B(O)O)c2c1**

conformer	shape	relative energy (kJ/mol)
1	C3-C4-C5-N6 -109°; C4-C5-N6-C7 167°; C5-N6-C7-C8 69°; C17-C18-B19-O20 26°; C18-B19-O20-H44 5°	0.0
2	C3-C4-C5-N6 -12°; C4-C5-N6-C7 -68°; C5-N6-C7-C8 163°; C17-C18-B19-O20 -29°; C18-B19-O20-H44 -6°	6.3
3	C3-C4-C5-N6 113°; C4-C5-N6-C7 -58°; C5-N6-C7-C8 171°; C17-C18-B19-O20 176°; C18-B19-O20-H44 -180°	6.5
4	C3-C4-C5-N6 -112°; C4-C5-N6-C7 -179°; C5-N6-C7-C8 170°; C17-C18-B19-O20 3°; C18-B19-O20-H44 -180°	11.8
5	C3-C4-C5-N6 -13°; C4-C5-N6-C7 -80°; C5-N6-C7-C8 165°; C17-C18-B19-O20 -177°; C18-B19-O20-H44 180°	14.0

**Cc1cc(CNc2ccno2)ccc1F**

conformer	shape	relative energy (kJ/mol)
1	C3-C4-C5-N6 -36°; C4-C5-N6-C7 -72°; C5-N6-C7-C8 19°	0.0
2	C3-C4-C5-N6 145°; C4-C5-N6-C7 -73°; C5-N6-C7-C8 19°	0.5
3	C3-C4-C5-N6 -66°; C4-C5-N6-C7 -179°; C5-N6-C7-C8 -18°	1.2
4	C3-C4-C5-N6 -108°; C4-C5-N6-C7 177°; C5-N6-C7-C8 18°	1.7
5	C3-C4-C5-N6 83°; C4-C5-N6-C7 -72°; C5-N6-C7-C8 152°	1.7

**Cc1cc(CNc2ncccc2C(F)F)c2ccnnc2c1**

conformer	shape	relative energy (kJ/mol)
1	C3-C4-C5-N6 -109°; C4-C5-N6-C7 -176°; C5-N6-C7-N8 9°; C11-C12-C13-F14 -3°	0.0
2	C3-C4-C5-N6 -113°; C4-C5-N6-C7 -177°; C5-N6-C7-N8 8°; C11-C12-C13-F14 -127°	0.8
3	C3-C4-C5-N6 -106°; C4-C5-N6-C7 74°; C5-N6-C7-N8 14°; C11-C12-C13-F14 -5°	2.8
4	C3-C4-C5-N6 -55°; C4-C5-N6-C7 -77°; C5-N6-C7-N8 5°; C11-C12-C13-F14 -3°	6.9
5	C3-C4-C5-N6 49°; C4-C5-N6-C7 179°; C5-N6-C7-N8 9°; C11-C12-C13-F14 -2°	9.6

**Cc1cc(CNc2ncncn2)cc(C(=O)C2CCC2)c1**

conformer	shape	relative energy (kJ/mol)
1	C3-C4-C5-N6 -119°; C4-C5-N6-C7 -91°; C5-N6-C7-N8 172°; C13-C14-C15-O16 -179°; C14-C15-C17-C18 -72°	0.0
2	C3-C4-C5-N6 -173°; C4-C5-N6-C7 -79°; C5-N6-C7-N8 169°; C13-C14-C15-O16 -180°; C14-C15-C17-C18 174°	1.1
3	C3-C4-C5-N6 -123°; C4-C5-N6-C7 -162°; C5-N6-C7-N8 -176°; C13-C14-C15-O16 180°; C14-C15-C17-C18 178°	6.0
4	C3-C4-C5-N6 66°; C4-C5-N6-C7 -165°; C5-N6-C7-N8 6°; C13-C14-C15-O16 0°; C14-C15-C17-C18 178°	6.6

**Cc1cc(CO)cc(C(=O)OC2SCCS2)c1F**

conformer	shape	relative energy (kJ/mol)
1	C3-C4-C5-O6 52°; C4-C5-O6-H25 59°; C7-C8-C9-O10 -6°; C8-C9-O11-C12 -178°; C9-O11-C12-S13 72°	0.0
2	C3-C4-C5-O6 51°; C4-C5-O6-H25 58°; C7-C8-C9-O10 18°; C8-C9-O11-C12 -177°; C9-O11-C12-S13 -157°	0.7
3	C3-C4-C5-O6 -53°; C4-C5-O6-H25 -58°; C7-C8-C9-O10 -164°; C8-C9-O11-C12 -178°; C9-O11-C12-S13 -82°	3.0
4	C3-C4-C5-O6 23°; C4-C5-O6-H25 -176°; C7-C8-C9-O10 17°; C8-C9-O11-C12 -177°; C9-O11-C12-S13 83°	4.1

**Cc1cc(CO)cc(OCN2C[C@]3(Cl)N[C@@H]3C[C@@H]2F)c1**

conformer	shape	relative energy (kJ/mol)
1	C3-C4-C5-O6 -132°; C4-C5-O6-H27 55°; C7-C8-O9-C10 1°; C8-O9-C10-N11 -70°; O9-C10-N11-C12 -70°	0.0
2	C3-C4-C5-O6 48°; C4-C5-O6-H27 56°; C7-C8-O9-C10 175°; C8-O9-C10-N11 -175°; O9-C10-N11-C12 -62°	2.6
3	C3-C4-C5-O6 -47°; C4-C5-O6-H27 -54°; C7-C8-O9-C10 -177°; C8-O9-C10-N11 -73°; O9-C10-N11-C12 -70°	4.1
4	C3-C4-C5-O6 46°; C4-C5-O6-H27 56°; C7-C8-O9-C10 176°; C8-O9-C10-N11 -175°; O9-C10-N11-C12 62°	6.2
5	C3-C4-C5-O6 -160°; C4-C5-O6-H27 -170°; C7-C8-O9-C10 -2°; C8-O9-C10-N11 72°; O9-C10-N11-C12 -158°	6.2